A relaxed molecule, calculated positions (Å). Atoms in no particular order

Positions:
H1 1.668 -3.009 0.984
C2 1.642 0.386 0.256
O3 0.485 1.163 -0.035
H4 -3.132 1.136 -0.951
H5 0.391 -3.152 -1.322
C6 -0.484 1.085 0.927
H7 -1.517 1.665 -1.432
C8 -1.758 1.376 0.673
H9 -1.054 -1.228 -1.201
H10 -2.635 2.797 -0.673
C11 1.361 -1.087 0.146
C12 1.829 -1.941 1.064
H13 0.917 -1.149 -2.563
H14 -2.439 1.335 1.511
H15 2.028 0.640 1.248
C16 -2.287 1.764 -0.671
H17 -0.138 0.799 1.915
H18 2.398 -1.595 1.921
H19 2.377 0.689 -0.489
Si20 0.346 -1.676 -1.308

Bonds of each atom but hydrogen, with their lengths:
C2: O3 1.424, C11 1.504, H15 1.094, H19 1.090
O3: C2 1.424, C6 1.368
C6: O3 1.368, C8 1.331, H17 1.085
C8: C6 1.331, H14 1.081, C16 1.496
C11: C2 1.504, C12 1.338, Si20 1.868
C12: H1 1.083, C11 1.338, H18 1.085
C16: H4 1.089, H7 1.087, C8 1.496, H10 1.090
Si20: H5 1.477, H9 1.474, C11 1.868, H13 1.476

Double bonds: C6=C8, C11=C12

C6=C8 Z: O3 and C16 on the same side

SMILES: C=C([SiH3])CO/C=C\C

Atoms in the order of the SMILES: C12, C11, Si20, C2, O3, C6, C8, C16